**Electron affinities of radicals, calculated (isolated molecules, 298.15 K, ±0.4 kcal/mol)**

radical,anion,electron affinity (kcal/mol)
C#CC[C]1COC1=O,C#CC[C-]1COC1=O,45.8
C=C[C]1COC1=O,C=C[C-]1COC1=O,46.1
C#C[C]1COC1=O,C#C[C-]1COC1=O,52.6
[C]#CCC1COC1=O,[C-]#CCC1COC1=O,78.1
[C]#CC1COC1=O,[C-]#CC1COC1=O,80.4